Isomers of C13H14ClNO3S, calculated (gas phase, 298.15 K, from a machine-learned potential, ±0.3 kcal/mol)

{"isomer": "C#Cc1c(Cl)cccc1[C@H](O)[C@@H]1C[C@H](S(N)(=O)=O)C1", "delta_h_relative_to_the_lowest_isomer_listed_kcal_per_mol": 0.0}
{"isomer": "C#Cc1c(Cl)cccc1[C@H](O)[C@@H]1C[C@@H](S(N)(=O)=O)C1", "delta_h_relative_to_the_lowest_isomer_listed_kcal_per_mol": 0.2}